Computed enthalpies of isomers of C4H4BN5O2 (isolated molecules, 298.15 K, ±2 kJ/mol):

isomer                 ΔH relative to the lowest isomer listed (kJ/mol)
OB(O)c1ncc2n[nH]nc2n1  0
N#Cc1nnnc(B(O)O)c1N    57